Proton affinities, computed (isolated molecules, 298.15 K, ±0.5 kcal/mol):

O=[N+]([O-])c1ccc(C2CC2)nc1

| ion formed | atom | proton affinity (kcal/mol) |
| --- | --- | --- |
| O=[N+]([O-])c1ccc(C2CC2)[nH+]c1 | N | 214.4 |

NNC1(F)CCNC1C=NO

| ion formed | atom | proton affinity (kcal/mol) |
| --- | --- | --- |
| NNC1(F)CC[NH2+]C1C=NO | N | 231.1 |
| NNC1(F)CCNC1C=[NH+]O | N | 224.2 |
| [NH3+]NC1(F)CCNC1C=NO | N | 219.5 |
| N[NH2+]C1(F)CCNC1C=NO | N | 218.7 |

OCCC=NCC(F)(F)F

| ion formed | atom | proton affinity (kcal/mol) |
| --- | --- | --- |
| OCCC=[NH+]CC(F)(F)F | N | 218.9 |

CC(=O)OCOC(=O)C(N)S

| ion formed | atom | proton affinity (kcal/mol) |
| --- | --- | --- |
| CC(=O)OCOC(=O)C([NH3+])S | N | 217.0 |
| CC(=O)OCOC(=[OH+])C(N)S | O | 205.3 |
| CC(=[OH+])OCOC(=O)C(N)S | O | 200.6 |

C=CCNS(=O)(=O)c1cccc(CO)c1

| ion formed | atom | proton affinity (kcal/mol) |
| --- | --- | --- |
| C=CCNS(=O)(=[OH+])c1cccc(CO)c1 | O | 202.5 |
| C=CCNS(=O)(=O)c1cccc(C[OH2+])c1 | O | 186.9 |